## Effects of one substituent (calculated, isolated molecules, 298.15 K, ±0.6 kcal/mol)

### Bond dissociation enthalpy

substituent: molecule; product; bond dissociation enthalpy (kcal/mol)
- cyano: N#CCOCC=O; [CH2]C#N + [O]CC=O; 75.1
- acetyl: CC(=O)COCC=O; [CH2]C(C)=O + [O]CC=O; 78.2
- methylthio: CSCOCC=O; [CH2]SC + [O]CC=O; 79.5
- carbamoyl: NC(=O)COCC=O; [CH2]C(N)=O + [O]CC=O; 82.7
- H: COCC=O; [CH3] + [O]CC=O; 84.0
- trifluoromethyl: O=CCOCC(F)(F)F; [O]CC=O + [CH2]C(F)(F)F; 85.0
- chloro: O=CCOCCl; [O]CC=O + [CH2]Cl; 86.0
- ethyl: CCCOCC=O; [CH2]CC + [O]CC=O; 86.5
- isopropyl: CC(C)COCC=O; [CH2]C(C)C + [O]CC=O; 86.8
- hydroxymethyl: O=CCOCCO; [O]CC=O + [CH2]CO; 87.4
- hydroxy: O=CCOCO; [O]CC=O + [CH2]O; 90.2
- fluoro: O=CCOCF; [O]CC=O + [CH2]F; 93.7

### Proton affinity

substituent: molecule; product; proton affinity (kcal/mol)
- trifluoromethyl: CC(=O)c1cnccc1C(F)(F)F; CC(=O)c1c[nH+]ccc1C(F)(F)F; 212.6
- formyl: CC(=O)c1cnccc1C=O; CC(=O)c1c[nH+]ccc1C=O; 213.7
- carboxy: CC(=O)c1cnccc1C(=O)O; CC(=O)c1c[nH+]ccc1C(=O)O; 215.9
- acetyl: CC(=O)c1ccncc1C(C)=O; CC(=O)c1cc[nH+]cc1C(C)=O; 216.8
- chloro: CC(=O)c1cnccc1Cl; CC(=O)c1c[nH+]ccc1Cl; 217.7
- hydroxymethyl: CC(=O)c1cnccc1CO; CC(=O)c1c[nH+]ccc1CO; 221.8
- acetoxy: CC(=O)Oc1ccncc1C(C)=O; CC(=O)Oc1cc[nH+]cc1C(C)=O; 221.8
- methyl: CC(=O)c1cnccc1C; CC(=O)c1c[nH+]ccc1C; 222.0
- vinyl: C=Cc1ccncc1C(C)=O; C=Cc1cc[nH+]cc1C(C)=O; 222.4
- ethyl: CCc1ccncc1C(C)=O; CCc1cc[nH+]cc1C(C)=O; 222.9
- isopropyl: CC(=O)c1cnccc1C(C)C; CC(=O)c1c[nH+]ccc1C(C)C; 223.8
- tert-butyl: CC(=O)c1cnccc1C(C)(C)C; CC(=O)c1c[nH+]ccc1C(C)(C)C; 224.9

substituent: molecule; product; proton affinity (kcal/mol)
- cyano: COC(=O)c1ccc2ccc(C#N)nc2c1; COC(=O)c1ccc2ccc(C#N)[nH+]c2c1; 213.6
- methylsulfonyl: COC(=O)c1ccc2ccc(S(C)(=O)=O)nc2c1; COC(=O)c1ccc2ccc(S(C)(=O)=O)[nH+]c2c1; 219.2
- chloro: COC(=O)c1ccc2ccc(Cl)nc2c1; COC(=O)c1ccc2ccc(Cl)[nH+]c2c1; 219.8
- bromo: COC(=O)c1ccc2ccc(Br)nc2c1; COC(=O)c1ccc2ccc(Br)[nH+]c2c1; 220.6
- formyl: COC(=O)c1ccc2ccc(C=O)nc2c1; COC(=O)c1ccc2ccc(C=O)[nH+]c2c1; 221.3
- hydroxy: COC(=O)c1ccc2ccc(O)nc2c1; COC(=O)c1ccc2ccc(O)[nH+]c2c1; 221.9
- ethynyl: C#Cc1ccc2ccc(C(=O)OC)cc2n1; C#Cc1ccc2ccc(C(=O)OC)cc2[nH+]1; 226.5
- acetoxy: COC(=O)c1ccc2ccc(OC(C)=O)nc2c1; COC(=O)c1ccc2ccc(OC(C)=O)[nH+]c2c1; 228.5
- methyl: COC(=O)c1ccc2ccc(C)nc2c1; COC(=O)c1ccc2ccc(C)[nH+]c2c1; 229.6
- hydroxymethyl: COC(=O)c1ccc2ccc(CO)nc2c1; COC(=O)c1ccc2ccc(CO)[nH+]c2c1; 230.3
- cyclopropyl: COC(=O)c1ccc2ccc(C3CC3)nc2c1; COC(=O)c1ccc2ccc(C3CC3)[nH+]c2c1; 230.3
- ethyl: CCc1ccc2ccc(C(=O)OC)cc2n1; CCc1ccc2ccc(C(=O)OC)cc2[nH+]1; 231.3